Computed positions (Å) and forces (kJ/mol/Å, ±0.9), distorted molecules. Atoms in the order of the SMILES, hydrogens last

C[Si](C)(C)[C@H](O)C[SiH3]

Energy above the relaxed shape: 27.5 kJ/mol

atom x y z Fx Fy Fz
C1 -2.133 -0.504 -0.933 -92.1 17.3 8.2
Si2 -0.780 0.729 -0.572 24.4 -13.1 -112.8
C3 -1.429 2.349 0.038 -182.2 38.6 -64.6
C4 0.270 0.957 -2.146 42.5 52.7 79.7
C5 0.283 -0.008 0.756 138.6 -51.6 90.4
O6 1.298 0.981 1.051 -128.8 86.7 -135.6
C7 1.009 -1.322 0.361 -222.6 -103.0 114.6
Si8 1.933 -2.190 1.750 -31.5 100.2 40.7
H9 -1.770 -1.455 -1.333 1.2 20.8 0.3
H10 -2.736 -0.730 -0.033 29.3 7.3 -31.0
H11 -2.845 -0.063 -1.663 37.9 -30.5 25.7
H12 -0.654 3.056 0.259 45.2 22.8 25.9
H13 -2.097 2.845 -0.736 71.6 -60.2 71.3
H14 -2.080 2.205 0.923 44.6 10.1 -29.5
H15 -0.325 1.444 -2.934 31.4 -15.7 20.2
H16 1.150 1.610 -1.867 -86.6 -60.0 -46.0
H17 0.658 -0.004 -2.511 -14.4 28.6 2.7
H18 -0.314 -0.182 1.669 -0.6 -1.4 -19.3
H19 1.870 0.685 1.720 92.0 -71.2 123.0
H20 1.640 -1.140 -0.441 129.0 46.6 -152.6
H21 0.253 -2.063 -0.018 48.9 49.3 29.5
H22 2.794 -1.183 2.457 -16.0 -25.1 -9.1
H23 0.965 -2.724 2.735 4.8 0.0 -4.4
H24 2.791 -3.248 1.283 33.8 -48.9 -27.1

O=S(=O)(O)OCB(O)O

Energy above the relaxed shape: 455.9 kJ/mol

atom x y z Fx Fy Fz
O1 1.066 -1.999 -2.023 25.8 -763.3 -1139.3
S2 0.894 -1.331 -0.943 290.2 1360.7 1280.8
O3 1.766 0.067 -0.851 -407.8 -563.1 -4.8
O4 1.416 -2.133 0.321 91.3 988.2 120.2
O5 -0.608 -1.065 -0.436 191.6 -115.3 -306.6
C6 -0.664 -0.152 0.607 -285.0 17.9 186.6
B7 -0.649 1.375 0.433 -114.6 434.4 -386.0
O8 -1.652 2.043 1.096 42.3 442.7 6.6
O9 -0.032 2.148 -0.682 -420.8 31.2 428.2
H10 1.336 -2.953 0.193 -93.1 -1010.1 -146.5
H11 -1.638 -0.429 1.082 32.7 61.9 -50.5
H12 -0.058 -0.414 1.394 206.7 -85.6 160.3
H13 -1.665 3.208 0.958 43.3 -541.9 33.5
H14 0.632 1.575 -0.850 397.5 -257.6 -182.4

CO[C@](O)(COC(F)(F)F)C(=O)O

Energy above the relaxed shape: 396.7 kJ/mol

atom x y z Fx Fy Fz
C1 1.410 -0.672 -2.357 -74.5 608.6 -648.8
O2 0.329 -0.596 -1.644 -511.5 5.2 320.3
C3 0.380 -0.124 -0.293 369.7 -702.2 -43.2
O4 1.341 -1.008 0.481 -644.3 -257.6 -208.3
C5 -0.831 -0.564 0.307 -543.2 632.1 75.4
O6 -0.871 0.044 1.699 -60.3 66.5 -212.2
C7 -2.081 0.038 2.318 137.4 -255.8 139.9
F8 -1.779 0.379 3.579 -94.7 154.9 -54.7
F9 -3.169 0.661 1.804 187.3 -22.5 54.5
F10 -2.409 -1.268 2.485 -109.2 -10.4 -81.1
C11 0.869 1.219 -0.167 -434.5 -58.9 -136.1
O12 1.912 1.378 0.317 251.3 288.6 70.2
O13 -0.151 2.051 -0.685 110.3 -390.2 53.0
H14 1.828 0.431 -2.437 -26.4 -155.7 -55.9
H15 1.195 -1.030 -3.440 17.2 52.5 192.9
H16 2.133 -1.136 -1.972 541.2 -426.0 299.9
H17 2.052 -0.527 0.555 607.0 366.8 87.3
H18 -1.640 0.064 -0.316 111.3 -142.8 127.7
H19 -1.195 -1.508 0.390 22.0 -290.3 -20.4
H20 0.313 2.789 -0.508 143.9 537.0 39.4

C=C[C@H]1CC[C@@H](C(=O)OC)C1

Energy above the relaxed shape: 678.5 kJ/mol

atom x y z Fx Fy Fz
C1 3.584 0.603 -1.755 1033.4 88.3 -303.8
C2 2.364 0.729 -1.746 -566.5 -140.1 772.5
C3 1.559 0.363 -0.377 529.6 -44.9 173.6
C4 0.699 1.397 0.245 -246.9 469.2 -525.9
C5 -0.178 0.862 1.286 398.1 -237.1 32.4
C6 -0.249 -0.573 0.848 -331.1 -48.1 -465.3
C7 -1.711 -0.725 0.283 188.3 -179.8 252.6
O8 -1.956 -0.533 -0.849 -161.4 59.6 -175.9
O9 -2.595 -1.262 1.245 120.7 148.4 -196.6
C10 -3.952 -1.275 0.764 143.3 1539.4 1526.8
C11 0.780 -0.994 -0.408 -145.0 901.0 545.7
H12 4.446 0.518 -0.985 -228.7 -9.9 -73.9
H13 4.101 0.833 -2.799 -86.2 -68.5 188.0
H14 1.649 0.759 -2.397 -299.3 74.2 -467.0
H15 2.446 0.318 0.448 -144.4 -58.7 -164.2
H16 1.051 2.484 0.377 37.9 -184.1 25.6
H17 -0.018 1.681 -0.728 88.6 -61.7 202.2
H18 -1.080 1.312 1.385 -238.3 138.3 56.7
H19 0.428 0.800 2.171 -19.3 61.0 102.3
H20 -0.274 -1.290 1.548 69.7 -217.0 289.9
H21 -4.452 -1.422 1.804 11.2 -13.0 -216.1
H22 -4.065 -1.877 0.210 -287.1 -1396.6 -1283.1
H23 -4.308 -0.234 0.400 80.9 -169.9 36.8
H24 1.196 -1.766 -0.063 370.7 -571.3 175.6
H25 0.320 -1.005 -1.249 -318.2 -78.7 -509.0

CC(=O)O/C=C\C=C\c1ccc(N)cc1

Energy above the relaxed shape: 174.1 kJ/mol

atom x y z Fx Fy Fz
C1 1.409 -4.113 2.969 327.0 -138.8 299.0
C2 2.463 -3.516 2.150 168.5 -186.6 -57.7
O3 3.592 -3.999 2.083 -128.3 134.5 -12.5
O4 1.965 -2.527 1.399 128.2 39.8 -111.7
C5 2.885 -1.999 0.413 -103.9 -5.4 216.8
C6 2.467 -0.896 -0.211 351.3 -93.1 -178.3
C7 1.204 -0.367 -0.227 -283.8 225.0 -19.2
C8 0.848 0.732 -0.966 323.9 -28.7 -179.9
C9 -0.407 1.401 -1.136 -239.2 -97.5 252.3
C10 -0.569 2.547 -1.921 -262.1 -21.9 90.3
C11 -1.816 3.249 -2.011 192.1 -396.8 224.6
C12 -2.891 2.762 -1.257 2.3 250.4 -166.7
N13 -4.129 3.389 -1.375 30.7 141.1 -109.9
C14 -2.755 1.713 -0.441 112.8 -422.5 270.9
C15 -1.546 0.931 -0.293 -44.8 637.2 -505.7
H16 1.804 -4.961 3.625 -34.3 122.8 -104.2
H17 1.003 -3.401 3.590 -85.1 167.9 152.2
H18 0.649 -4.452 2.431 -296.4 -146.8 -255.2
H19 3.876 -2.412 0.523 -7.1 1.8 -39.2
H20 3.235 -0.510 -0.930 -78.7 -8.1 66.4
H21 0.472 -0.785 0.427 -34.0 -37.9 34.8
H22 1.740 1.097 -1.649 -180.2 -39.0 123.8
H23 0.260 2.858 -2.452 142.7 77.9 -107.6
H24 -1.908 4.058 -2.600 -29.0 257.6 -188.9
H25 -4.746 3.281 -0.604 -29.8 2.9 44.5
H26 -4.056 4.371 -1.710 -28.3 -125.5 54.2
H27 -3.649 1.397 0.137 65.6 16.0 -35.3
H28 -1.502 0.120 0.267 20.1 -326.4 242.2

CC(=O)N/C(=C/S(C)(=O)=O)C1CC1

Energy above the relaxed shape: 257.3 kJ/mol

atom x y z Fx Fy Fz
C1 0.378 3.724 -1.114 -38.1 -165.2 -209.3
C2 -0.088 2.493 -0.305 21.4 534.6 256.8
O3 -0.602 2.659 0.801 -56.4 -20.0 -42.4
N4 0.333 1.384 -0.740 207.6 -761.0 -368.2
C5 0.066 0.012 -0.249 -13.9 166.2 -63.7
C6 -0.531 -0.179 0.920 11.6 -96.0 -130.7
S7 -0.913 -1.731 1.535 -280.3 -73.2 -131.7
C8 -2.251 -1.376 2.713 -177.6 75.1 -1036.4
O9 -1.421 -2.628 0.475 85.9 141.0 178.6
O10 0.151 -2.090 2.372 235.0 -135.0 120.5
C11 0.485 -1.069 -1.192 -305.5 110.1 -114.5
C12 1.448 -2.048 -0.811 225.8 -207.5 394.9
C13 1.858 -0.944 -1.731 -68.1 -344.7 -306.3
H14 1.011 3.388 -2.027 -81.6 68.4 151.6
H15 0.920 4.413 -0.490 -6.6 17.4 13.3
H16 -0.551 4.132 -1.541 46.2 39.1 27.3
H17 0.825 1.273 -1.679 -100.0 77.4 179.4
H18 -0.842 0.583 1.531 -44.9 179.3 119.6
H19 -3.067 -1.014 1.969 94.1 -37.2 170.7
H20 -2.450 -2.267 2.993 -158.8 -573.0 229.7
H21 -1.990 -0.756 3.362 215.2 506.1 527.6
H22 -0.333 -1.495 -1.897 132.1 115.9 118.5
H23 1.899 -1.990 0.246 -88.2 21.8 -155.4
H24 1.314 -3.131 -0.998 11.3 101.6 -71.9
H25 2.003 -1.371 -2.742 -7.5 89.6 45.2
H26 2.562 -0.268 -1.435 140.8 169.3 96.6